**Conformers of O=C(O)C(=O)CCC(=O)C1CCC1, calculated (isolated molecules, atoms numbered as in the SMILES, hydrogens last, ±0.1 kcal/mol)**

conformer: shape | relative energy (kcal/mol)
1: O1-C2-O3-H14 179°; O1-C2-C4-O5 -176°; C2-C4-C6-C7 165°; C4-C6-C7-C8 -64°; C6-C7-C8-O9 -7°; hydrogen bond O3-H···O5 2.02 Å | 0.00
2: O1-C2-O3-H14 -179°; O1-C2-C4-O5 175°; C2-C4-C6-C7 -159°; C4-C6-C7-C8 65°; C6-C7-C8-O9 -3°; hydrogen bond O3-H···O5 2.02 Å | 0.29
3: O1-C2-O3-H14 -180°; O1-C2-C4-O5 179°; C2-C4-C6-C7 176°; C4-C6-C7-C8 176°; C6-C7-C8-O9 -8°; hydrogen bond O3-H···O5 2.01 Å | 1.82
4: O1-C2-O3-H14 180°; O1-C2-C4-O5 -179°; C2-C4-C6-C7 -72°; C4-C6-C7-C8 179°; C6-C7-C8-O9 -2°; hydrogen bond O3-H···O5 2.00 Å | 2.44